## Calculated vibrations of C#C/C=C/OCCN, C6H9NO (gas phase, harmonic)

Frequencies (harmonic, cm-1): 53, 106, 132, 159, 225, 251, 290, 334, 469, 476, 486, 586, 653, 666, 807, 841, 878, 936, 963, 1010, 1060, 1116, 1148, 1206, 1242, 1269, 1314, 1349, 1358, 1406, 1454, 1507, 1509, 1659, 1676, 2162, 3000, 3025, 3082, 3086, 3209, 3213, 3466, 3514, 3600
Zero-point energy: 88.6 kcal/mol
Entropy at 298.15 K (vibrations below 60 cm^-1 counted as 60): 388.5 J/(mol K)
Rotational constants (GHz): 9.743, 0.725, 0.707